## Reaction energies, calculated (gas phase, 298.15 K, ±0.03 eV)

| reaction | type | reaction enthalpy (eV) | ΔG (eV) |
| --- | --- | --- | --- |
| C#CC[SiH2]C1CCC1 + C = C#CC + C[SiH2]C1CCC1 | exchange of groups with methane | 0.072 | 0.012 |
| C#CC[SiH2]C1CCC1 + C = C#C + CC[SiH2]C1CCC1 | exchange of groups with methane | 0.421 | 0.415 |
| C#CCC(=N)N + C = C#CC + CC(=N)N | exchange of groups with methane | 0.040 | -0.021 |
| C#CCC(=N)N + [H][H] = C#CCC(N)N | hydrogenation of the C=N bond | -0.593 | -0.209 |
| N#Cc1ncccc1C(N)=O + ClCl = N#Cc1ncc(Cl)cc1C(N)=O + Cl | chlorination of the aromatic ring | -1.190 | -1.170 |
| N#Cc1ncccc1C(N)=O + O[N+](=O)[O-] = N#Cc1nccc([N+](=O)[O-])c1C(N)=O + O | nitration of the aromatic ring with nitric acid | -0.849 | -0.804 |
| CC(=O)NC(O)(C#N)CC(F)(F)F + O = CC(=O)O + N#CC(N)(O)CC(F)(F)F | hydrolysis of the C(=O)-N bond | 0.156 | 0.074 |
| CC(=O)NC(O)(C#N)CC(F)(F)F + C = CCC(O)(C#N)NC(C)=O + FC(F)F | exchange of groups with methane | 0.170 | 0.068 |